**Geometry and vibrations of CC[C@H]1[C@H]2CCC[C@@H]2C[C@H]1NCOC(=O)C1CCNCC1, C17H30N2O2 (computed, gas phase, Å, at the energy minimum)**

Frequencies (harmonic, cm-1): 19, 20, 40, 43, 72, 90, 92, 104, 122, 138, 158, 168, 200, 220, 238, 273, 286, 312, 321, 341, 356, 384, 415, 427, 436, 479, 487, 526, 555, 571, 616, 623, 655, 708, 739, 767, 777, 789, 808, 814, 815, 831, 859, 876, 881, 897, 898, 923, 927, 962, 966, 976, 991, 993, 1004, 1029, 1031, 1038, 1060, 1083, 1092, 1095, 1101, 1118, 1142, 1142, 1143, 1151, 1163, 1184, 1196, 1209, 1220, 1228, 1242, 1246, 1261, 1264, 1269, 1275, 1288, 1294, 1304, 1310, 1318, 1320, 1328, 1335, 1337, 1342, 1361, 1369, 1370, 1374, 1388, 1394, 1396, 1405, 1407, 1413, 1421, 1427, 1472, 1486, 1489, 1492, 1497, 1498, 1499, 1503, 1504, 1505, 1506, 1520, 1520, 1528, 1771, 2965, 3003, 3013, 3020, 3024, 3030, 3034, 3037, 3039, 3040, 3046, 3046, 3050, 3053, 3064, 3067, 3083, 3084, 3089, 3097, 3099, 3101, 3103, 3106, 3107, 3117, 3128, 3144, 3495, 3550
Zero-point energy: 290.9 kcal/mol
Entropy at 298.15 K (vibrations below 60 cm^-1 counted as 60): 621.7 J/(mol K)
Rotational constants (GHz): 0.510, 0.161, 0.131

51
C17H30N2O2
C -0.0922 3.4380 0.7594
H 2.1541 0.1524 2.8906
H -2.7120 -0.8224 -0.4559
H 1.6222 3.3763 3.6501
H -2.8333 -4.1399 -2.8199
C 0.3769 0.8629 0.0728
O -1.1124 -3.8501 -0.9656
H 0.2040 -2.6822 0.7894
H 1.1145 5.1272 1.4788
C -4.0720 -2.7543 -1.7201
H 2.3538 -1.0504 -0.3163
H -2.5549 -0.4308 -3.4771
H 4.0895 -1.1863 1.5203
O -0.0225 -1.8977 -1.1142
C 1.0687 -0.1724 1.0315
H 3.7897 1.8546 1.5824
C 3.4182 0.8652 1.3089
H -1.1448 -2.3966 -3.5310
N -4.3714 -1.3304 -1.5834
H 0.6841 0.6919 -0.9586
H -3.4208 0.5088 -1.3545
H 1.4171 -3.2001 -0.4001
H -4.8563 -1.0117 -2.4148
H -5.0060 -3.2876 -1.8937
C 0.6103 4.2524 1.8867
H 0.3006 -0.5873 1.6890
C -1.7889 -2.2553 -2.6577
H 5.4003 -0.0226 1.2834
H 2.6471 3.5297 2.2282
C -3.1521 -0.5456 -1.4197
C 2.0306 0.6564 1.9295
H -0.1184 4.6169 2.6089
H -1.0857 3.1185 1.0813
H -3.6771 -3.1016 -0.7633
C 1.6369 3.2937 2.5646
H 4.5768 -0.1271 2.8371
N 1.7028 -1.3218 0.4071
C 1.2024 1.9322 2.0489
C 0.8471 -2.3544 -0.0237
H -0.7073 0.7416 0.1073
H 0.2766 1.6622 2.5773
C 4.4321 -0.1812 1.7578
C 0.8098 2.2238 0.6090
H 1.7191 2.5432 0.0869
C -0.9687 -2.7703 -1.4876
C -3.0666 -3.0758 -2.8245
H 3.3509 0.8703 0.2170
H -3.5064 -2.8314 -3.7951
C -2.1274 -0.7673 -2.5287
H -1.2276 -0.1824 -2.3449
H -0.2115 4.0188 -0.1540